Acidities of C=CCCC(C=C)[N+](=O)[O-] (computed, isolated molecules, 298.15 K, from a machine-learned potential, ±0.5 kcal/mol)

ion formed,atom,deprotonation enthalpy (kcal/mol)
C=CCC[C-](C=C)[N+](=O)[O-],C,341.1